Calculated conformers (isolated molecules, atoms numbered as in the SMILES, hydrogens last, from a machine-learned potential, ±0.1 kcal/mol):

**CC(=O)NCOC(=N)CCF**

| conformer | shape | ΔE (kcal/mol) |
| --- | --- | --- |
| 1 | C1-C2-N4-C5 175°; C2-N4-C5-O6 -92°; N4-C5-O6-C7 -69°; C5-O6-C7-N8 3°; O6-C7-C9-C10 66° | 0.00 |
| 2 | C1-C2-N4-C5 -16°; C2-N4-C5-O6 -75°; N4-C5-O6-C7 -72°; C5-O6-C7-N8 2°; O6-C7-C9-C10 -165° | 1.21 |
| 3 | C1-C2-N4-C5 -17°; C2-N4-C5-O6 -73°; N4-C5-O6-C7 -71°; C5-O6-C7-N8 -1°; O6-C7-C9-C10 -66° | 1.75 |
| 4 | C1-C2-N4-C5 -174°; C2-N4-C5-O6 110°; N4-C5-O6-C7 -74°; C5-O6-C7-N8 -5°; O6-C7-C9-C10 -111°; hydrogen bond N8-H···O3 2.10 Å | 2.61 |
| 5 | C1-C2-N4-C5 -14°; C2-N4-C5-O6 -77°; N4-C5-O6-C7 -179°; C5-O6-C7-N8 -3°; O6-C7-C9-C10 166° | 3.24 |

**CC(=O)NCOC(=N)CCc1ccccc1**

| conformer | shape | ΔE (kcal/mol) |
| --- | --- | --- |
| 1 | C1-C2-N4-C5 173°; C2-N4-C5-O6 -84°; N4-C5-O6-C7 -65°; C5-O6-C7-N8 0°; O6-C7-C9-C10 -48° | 0.00 |
| 2 | C1-C2-N4-C5 175°; C2-N4-C5-O6 -91°; N4-C5-O6-C7 -70°; C5-O6-C7-N8 4°; O6-C7-C9-C10 -179° | 3.29 |
| 3 | C1-C2-N4-C5 18°; C2-N4-C5-O6 74°; N4-C5-O6-C7 155°; C5-O6-C7-N8 13°; O6-C7-C9-C10 90° | 5.63 |
| 4 | C1-C2-N4-C5 -17°; C2-N4-C5-O6 -84°; N4-C5-O6-C7 170°; C5-O6-C7-N8 -2°; O6-C7-C9-C10 47° | 5.72 |
| 5 | C1-C2-N4-C5 174°; C2-N4-C5-O6 -85°; N4-C5-O6-C7 176°; C5-O6-C7-N8 3°; O6-C7-C9-C10 -66° | 6.30 |

**CC(=O)NCOC(=N)CS**

| conformer | shape | ΔE (kcal/mol) |
| --- | --- | --- |
| 1 | C1-C2-N4-C5 173°; C2-N4-C5-O6 -90°; N4-C5-O6-C7 -69°; C5-O6-C7-N8 4°; O6-C7-C9-S10 -175° | 0.00 |
| 2 | C1-C2-N4-C5 -176°; C2-N4-C5-O6 85°; N4-C5-O6-C7 -179°; C5-O6-C7-N8 -5°; O6-C7-C9-S10 173° | 3.14 |
| 3 | C1-C2-N4-C5 15°; C2-N4-C5-O6 76°; N4-C5-O6-C7 -178°; C5-O6-C7-N8 1°; O6-C7-C9-S10 -175° | 3.82 |
| 4 | C1-C2-N4-C5 177°; C2-N4-C5-O6 -108°; N4-C5-O6-C7 83°; C5-O6-C7-N8 -6°; O6-C7-C9-S10 -79°; hydrogen bond N8-H···O3 2.06 Å | 4.36 |
| 5 | C1-C2-N4-C5 -14°; C2-N4-C5-O6 -76°; N4-C5-O6-C7 179°; C5-O6-C7-N8 0°; O6-C7-C9-S10 -178° | 6.04 |

**CC(=O)NCOC(=N)CS(C)(=O)=O**

| conformer | shape | ΔE (kcal/mol) |
| --- | --- | --- |
| 1 | C1-C2-N4-C5 167°; C2-N4-C5-O6 -69°; N4-C5-O6-C7 -64°; C5-O6-C7-N8 -12°; O6-C7-C9-S10 -72° | 0.00 |
| 2 | C1-C2-N4-C5 -25°; C2-N4-C5-O6 -67°; N4-C5-O6-C7 -68°; C5-O6-C7-N8 -6°; O6-C7-C9-S10 -122° | 3.83 |
| 3 | C1-C2-N4-C5 173°; C2-N4-C5-O6 -89°; N4-C5-O6-C7 -69°; C5-O6-C7-N8 3°; O6-C7-C9-S10 134°; hydrogen bond N8-H···O12 2.24 Å | 4.54 |
| 4 | C1-C2-N4-C5 179°; C2-N4-C5-O6 -106°; N4-C5-O6-C7 86°; C5-O6-C7-N8 -9°; O6-C7-C9-S10 -96°; hydrogen bond N8-H···O3 2.01 Å | 4.93 |
| 5 | C1-C2-N4-C5 173°; C2-N4-C5-O6 -85°; N4-C5-O6-C7 176°; C5-O6-C7-N8 5°; O6-C7-C9-S10 -136°; hydrogen bond N8-H···O13 2.23 Å | 5.92 |

**CC(=O)NCOC(=N)Cc1ccccc1**

| conformer | shape | ΔE (kcal/mol) |
| --- | --- | --- |
| 1 | C1-C2-N4-C5 172°; C2-N4-C5-O6 -75°; N4-C5-O6-C7 -64°; C5-O6-C7-N8 -9°; O6-C7-C9-C10 -84° | 0.00 |
| 2 | C1-C2-N4-C5 -176°; C2-N4-C5-O6 92°; N4-C5-O6-C7 71°; C5-O6-C7-N8 -7°; O6-C7-C9-C10 -73° | 0.81 |
| 3 | C1-C2-N4-C5 175°; C2-N4-C5-O6 -85°; N4-C5-O6-C7 178°; C5-O6-C7-N8 4°; O6-C7-C9-C10 -178° | 2.53 |
| 4 | C1-C2-N4-C5 -171°; C2-N4-C5-O6 82°; N4-C5-O6-C7 -174°; C5-O6-C7-N8 -5°; O6-C7-C9-C10 -177° | 2.54 |
| 5 | C1-C2-N4-C5 13°; C2-N4-C5-O6 76°; N4-C5-O6-C7 180°; C5-O6-C7-N8 0°; O6-C7-C9-C10 179° | 3.08 |

**CC(=O)OCC(=N)OCC(N)=O**

| conformer | shape | ΔE (kcal/mol) |
| --- | --- | --- |
| 1 | C1-C2-O4-C5 179°; C2-O4-C5-C6 -65°; O4-C5-C6-N7 164°; C5-C6-O8-C9 -178°; C6-O8-C9-C10 -83°; hydrogen bond N11-H···O3 2.07 Å | 0.00 |
| 2 | C1-C2-O4-C5 -180°; C2-O4-C5-C6 -178°; O4-C5-C6-N7 1°; C5-C6-O8-C9 -180°; C6-O8-C9-C10 -178° | 0.60 |
| 3 | C1-C2-O4-C5 -179°; C2-O4-C5-C6 -85°; O4-C5-C6-N7 -5°; C5-C6-O8-C9 172°; C6-O8-C9-C10 91°; hydrogen bond N11-H···N7 2.11 Å | 0.73 |
| 4 | C1-C2-O4-C5 180°; C2-O4-C5-C6 -88°; O4-C5-C6-N7 -8°; C5-C6-O8-C9 177°; C6-O8-C9-C10 176° | 0.84 |
| 5 | C1-C2-O4-C5 -180°; C2-O4-C5-C6 -90°; O4-C5-C6-N7 -4°; C5-C6-O8-C9 -173°; C6-O8-C9-C10 -91°; hydrogen bond N11-H···N7 2.10 Å | 0.86 |